**Computed reaction energies (isolated molecules, 298.15 K, ±0.7 kcal/mol)**

{"reaction": "CS(=O)(=O)OC=CCCc1ccccc1 + O ⇌ CS(=O)(=O)OCC(O)CCc1ccccc1", "delta_h_kcal_per_mol": -9.0, "delta_g_kcal_per_mol": 2.5}
{"reaction": "N#CC(N)(CCc1ccccc1)c1ccco1 + ClCl ⇌ N#CC(N)(c1ccco1)C(Cl)Cc1ccccc1 + Cl", "delta_h_kcal_per_mol": -27.8, "delta_g_kcal_per_mol": -26.8}
{"reaction": "O=C(OCS)c1cccc(Br)c1 + Cl ⇌ O=C(OCS)c1cccc(Cl)c1 + Br", "delta_h_kcal_per_mol": 1.0, "delta_g_kcal_per_mol": 1.0}
{"reaction": "CCc1ccnc(C2CC2)c1 + ClCl ⇌ ClCCc1ccnc(C2CC2)c1 + Cl", "delta_h_kcal_per_mol": -28.4, "delta_g_kcal_per_mol": -27.9}
{"reaction": "Brc1ccc(Cc2ccccc2)cn1 + Cl ⇌ Clc1ccc(Cc2ccccc2)cn1 + Br", "delta_h_kcal_per_mol": 0.6, "delta_g_kcal_per_mol": 0.5}
{"reaction": "[N-]=[N+]=CCC(=O)NCF + ClCl ⇌ [N-]=[N+]=CC(Cl)C(=O)NCF + Cl", "delta_h_kcal_per_mol": -26.8, "delta_g_kcal_per_mol": -26.0}
{"reaction": "O=Cc1cc(Cc2ccccc2)[nH]n1 + ClCl ⇌ O=Cc1cc(C(Cl)c2ccccc2)[nH]n1 + Cl", "delta_h_kcal_per_mol": -26.8, "delta_g_kcal_per_mol": -26.1}
{"reaction": "CCC1CCOCO1 + ClCl ⇌ CCC1CC(Cl)OCO1 + Cl", "delta_h_kcal_per_mol": -30.9, "delta_g_kcal_per_mol": -30.4}
{"reaction": "OB(O)C1CCOC1F + ClCl ⇌ OB(O)C1CC(Cl)OC1F + Cl", "delta_h_kcal_per_mol": -29.4, "delta_g_kcal_per_mol": -28.7}
{"reaction": "Sc1cnc(Br)nc1 + O[N+](=O)[O-] ⇌ O=[N+]([O-])c1nc(Br)ncc1S + O", "delta_h_kcal_per_mol": -23.9, "delta_g_kcal_per_mol": -21.9}